Geometry and vibrations (computed, isolated molecules, Å, at the energy minimum)

**CCc1ccc(COC)o1, C8H12O2**

22
CCc1ccc(COC)o1
C 1.584 -2.275 -1.339
C 1.807 -0.838 -1.805
C 0.815 0.106 -1.231
C -0.164 0.878 -1.767
C -0.801 1.544 -0.669
C -0.160 1.131 0.453
C -0.340 1.436 1.895
O -0.801 0.339 2.659
C -2.105 -0.060 2.300
O 0.831 0.252 0.125
H 0.606 -2.634 -1.654
H 1.633 -2.336 -0.253
H 2.343 -2.937 -1.753
H 2.812 -0.514 -1.527
H 1.738 -0.774 -2.890
H -0.401 0.959 -2.813
H -1.624 2.236 -0.705
H 0.610 1.723 2.342
H -1.036 2.279 1.977
H -2.392 -0.852 2.985
H -2.810 0.773 2.397
H -2.146 -0.435 1.275

Harmonic vibrations (cm^-1): 35, 58, 93, 110, 163, 191, 237, 255, 351, 372, 419, 479, 608, 644, 704, 762, 791, 806, 853, 942, 950, 968, 998, 1020, 1039, 1086, 1098, 1142, 1185, 1211, 1232, 1250, 1266, 1293, 1322, 1364, 1395, 1409, 1420, 1476, 1485, 1486, 1498, 1506, 1514, 1517, 1612, 1656, 2996, 3009, 3045, 3046, 3061, 3096, 3107, 3124, 3132, 3143, 3252, 3265
Zero-point energy: 5.117 eV
Entropy at 298.15 K (vibrations below 60 cm^-1 counted as 60): 425.3 J/(mol K)
Rotational constants (GHz): 2.322, 0.816, 0.701

**COC/C=C/C=C/CO, C7H12O2**

21
COC/C=C/C=C/CO
C 3.615 -1.594 -0.931
O 2.357 -1.072 -0.573
C 2.409 0.322 -0.407
C 1.068 0.856 -0.034
C -0.029 0.109 0.132
C -1.319 0.670 0.493
C -2.429 -0.059 0.675
C -3.752 0.533 1.033
O -4.744 0.253 0.051
H 3.499 -2.667 -1.044
H 3.964 -1.167 -1.877
H 4.362 -1.391 -0.158
H 2.752 0.800 -1.336
H 3.141 0.584 0.370
H 1.015 1.931 0.106
H 0.036 -0.962 -0.008
H -1.369 1.747 0.626
H -2.397 -1.134 0.539
H -4.135 0.097 1.954
H -3.647 1.611 1.187
H -4.394 0.532 -0.798

Harmonic vibrations (cm^-1): 60, 61, 84, 92, 147, 195, 220, 238, 304, 323, 330, 388, 460, 523, 668, 775, 863, 932, 951, 970, 1023, 1041, 1046, 1069, 1120, 1172, 1176, 1188, 1199, 1236, 1261, 1269, 1319, 1326, 1333, 1378, 1421, 1427, 1482, 1501, 1506, 1514, 1522, 1679, 1720, 2958, 2979, 2996, 3019, 3052, 3093, 3132, 3144, 3150, 3154, 3184, 3834
Zero-point energy: 4.910 eV
Entropy at 298.15 K (vibrations below 60 cm^-1 counted as 60): 434.0 J/(mol K)
Rotational constants (GHz): 5.850, 0.445, 0.426

**COC/C=C\C=C/CO, C7H12O2**

21
COC/C=C\C=C/CO
C 2.002 -1.306 1.028
O 1.550 -0.041 0.591
C 1.299 0.013 -0.810
C 0.213 -0.908 -1.284
C -1.054 -0.529 -1.497
C -1.594 0.823 -1.262
C -1.746 1.415 -0.071
C -1.450 0.798 1.264
O -0.398 1.465 1.941
H 2.258 -1.208 2.078
H 1.227 -2.068 0.917
H 2.888 -1.614 0.466
H 1.026 1.046 -1.010
H 2.230 -0.215 -1.340
H 0.487 -1.930 -1.514
H -1.737 -1.255 -1.927
H -1.922 1.360 -2.147
H -2.140 2.424 -0.045
H -1.229 -0.265 1.148
H -2.331 0.891 1.898
H 0.421 1.103 1.577

Harmonic vibrations (cm^-1): 43, 70, 114, 156, 168, 191, 234, 287, 312, 396, 452, 495, 609, 644, 696, 751, 787, 925, 944, 955, 977, 1000, 1009, 1074, 1086, 1100, 1145, 1185, 1215, 1221, 1256, 1282, 1331, 1376, 1393, 1424, 1453, 1458, 1480, 1499, 1502, 1506, 1519, 1678, 1697, 3007, 3012, 3039, 3072, 3087, 3122, 3132, 3138, 3146, 3166, 3167, 3711
Zero-point energy: 4.953 eV
Entropy at 298.15 K (vibrations below 60 cm^-1 counted as 60): 413.2 J/(mol K)
Rotational constants (GHz): 1.952, 1.406, 0.933

**C#C[C@@H]1CC[C@@H](C(F)(F)F)[C@@H](C(N)=O)C1, C10H12F3NO**

27
C#C[C@@H]1CC[C@@H](C(F)(F)F)[C@@H](C(N)=O)C1
C 0.614 -0.707 4.266
C 0.261 -0.430 3.146
C -0.141 -0.124 1.774
C -0.919 -1.291 1.158
C -1.292 -0.996 -0.289
C -0.030 -0.722 -1.104
C -0.343 -0.573 -2.574
F 0.756 -0.252 -3.285
F -0.816 -1.713 -3.089
F -1.251 0.377 -2.819
C 0.783 0.462 -0.550
C 0.083 1.802 -0.736
N 0.655 2.623 -1.658
O -0.887 2.139 -0.083
C 1.098 0.205 0.930
H 0.914 -0.941 5.256
H -0.789 0.753 1.782
H -0.304 -2.194 1.208
H -1.815 -1.480 1.748
H -1.824 -1.845 -0.720
H -1.948 -0.128 -0.335
H 0.619 -1.601 -1.046
H 1.732 0.498 -1.088
H 0.145 3.454 -1.899
H 1.299 2.255 -2.332
H 1.788 -0.640 0.988
H 1.611 1.069 1.352

Harmonic vibrations (cm^-1): 48, 60, 81, 110, 116, 139, 185, 205, 246, 268, 276, 324, 345, 382, 397, 456, 458, 482, 520, 536, 561, 572, 603, 644, 650, 702, 721, 773, 793, 810, 871, 909, 931, 972, 996, 1049, 1065, 1089, 1108, 1115, 1138, 1160, 1189, 1218, 1238, 1273, 1290, 1303, 1310, 1330, 1345, 1353, 1374, 1382, 1408, 1424, 1453, 1488, 1497, 1504, 1634, 1763, 2171, 3029, 3033, 3038, 3063, 3068, 3080, 3095, 3101, 3117, 3464, 3592, 3727
Zero-point energy: 5.779 eV
Entropy at 298.15 K (vibrations below 60 cm^-1 counted as 60): 495.0 J/(mol K)
Rotational constants (GHz): 1.020, 0.420, 0.351